Acidities, calculated (isolated molecules, 298.15 K, machine-learned potential, ±0.02 eV)

CC(C)C1CC1CO

ion formed       atom  deprotonation enthalpy (eV)
CC(C)C1CC1C[O-]  O     16.238

CC(N)(O)c1ccccc1

ion formed            atom  deprotonation enthalpy (eV)
CC(N)([O-])c1ccccc1   O     15.780
CC([NH-])(O)c1ccccc1  N     16.359